## Calculated conformers (isolated molecules, atoms numbered as in the SMILES, hydrogens last, ±0.004 eV)

### CC(C)(C)[C@H](Cl)Cc1ccc(C#N)cc1

| conformer | shape | energy above the lowest (eV) |
| --- | --- | --- |
| 1 | C1-C2-C5-Cl6 -58°; C2-C5-C7-C8 -170°; C5-C7-C8-C9 -103° | 0.000 |
| 2 | C1-C2-C5-Cl6 -64°; C2-C5-C7-C8 58°; C5-C7-C8-C9 71° | 0.086 |
| 3 | C1-C2-C5-Cl6 -170°; C2-C5-C7-C8 -69°; C5-C7-C8-C9 122° | 0.087 |

### CC(C)(C)[C@H](Cl)Cc1ccc(C(F)(F)F)cc1

| conformer | shape | energy above the lowest (eV) |
| --- | --- | --- |
| 1 | C1-C2-C5-Cl6 66°; C2-C5-C7-C8 -167°; C5-C7-C8-C9 -101°; C10-C11-C12-F13 -91° | 0.000 |
| 2 | C1-C2-C5-Cl6 -57°; C2-C5-C7-C8 -75°; C5-C7-C8-C9 -58°; C10-C11-C12-F13 32° | 0.083 |
| 3 | C1-C2-C5-Cl6 180°; C2-C5-C7-C8 58°; C5-C7-C8-C9 -110°; C10-C11-C12-F13 32° | 0.084 |
| 4 | C1-C2-C5-Cl6 58°; C2-C5-C7-C8 56°; C5-C7-C8-C9 70°; C10-C11-C12-F13 151° | 0.085 |
| 5 | C1-C2-C5-Cl6 179°; C2-C5-C7-C8 57°; C5-C7-C8-C9 -111°; C10-C11-C12-F13 -165° | 0.086 |